Reaction enthalpies from bond strengths, computed (isolated molecules, 298.15 K, bond dissociation enthalpies in kJ/mol, ±2 kJ/mol):

Clc1ccnc(Cc2ccccc2)n1 + hydrogen bromide (Br) -> BrCc1ccccc1 + Clc1ccncn1; broken C-C in Clc1ccnc(Cc2ccccc2)n1 381, Br-H in hydrogen bromide (Br) 365; formed C-Br in BrCc1ccccc1 245, C-H in Clc1ccncn1 458; ΔH 746 - 703 = 43 kJ/mol

CC(C)(C)c1cncc(C#N)c1 + hydrogen peroxide (OO) -> tert-butanol (CC(C)(C)O) + N#Cc1cncc(O)c1; broken C-C in CC(C)(C)c1cncc(C#N)c1 420, O-O in hydrogen peroxide (OO) 210; formed C-O in tert-butanol (CC(C)(C)O) 402, C-O in N#Cc1cncc(O)c1 467; ΔH 630 - 869 = -239 kJ/mol

COC(=O)CC(=O)CC(=O)O + methane (C) -> CCC(=O)OC + O=CCC(=O)O; broken C-C in COC(=O)CC(=O)CC(=O)O 338, C-H in methane (C) 438; formed C-C in CCC(=O)OC 362, C-H in O=CCC(=O)O 377; ΔH 776 - 739 = 37 kJ/mol